Bonds broken and formed (computed, isolated molecules, 298.15 K, bond dissociation enthalpies in kJ/mol, ±2 kJ/mol):

C=C(C)C(C(=O)O)C(=O)O + hydrogen fluoride (F) → fluoromethane (CF) + C=CC(C(=O)O)C(=O)O; broken C-C in C=C(C)C(C(=O)O)C(=O)O 426.4, F-H in hydrogen fluoride (F) 570.3; formed C-F in fluoromethane (CF) 461.5, C-H in C=CC(C(=O)O)C(=O)O 460.8; ΔH 996.7 - 922.3 = 74.4 kJ/mol

CC(C)(C)C(C(=O)O)C(=O)O + hydrogen chloride (Cl) → CC(C)(C)C(Cl)(C(=O)O)C(=O)O + hydrogen ([H][H]); broken C-H in CC(C)(C)C(C(=O)O)C(=O)O 395.2, Cl-H in hydrogen chloride (Cl) 431.1; formed C-Cl in CC(C)(C)C(Cl)(C(=O)O)C(=O)O 296.0, H-H in hydrogen ([H][H]) 435.4; ΔH 826.3 - 731.4 = 94.9 kJ/mol

CN(C)C(C(=O)O)C(=O)O + hydrogen ([H][H]) → malonic acid (O=C(O)CC(=O)O) + dimethylamine (CNC); broken C-N in CN(C)C(C(=O)O)C(=O)O 307.0, H-H in hydrogen ([H][H]) 435.4; formed C-H in malonic acid (O=C(O)CC(=O)O) 390.4, N-H in dimethylamine (CNC) 392.6; ΔH 742.4 - 783.0 = -40.6 kJ/mol

COCC(C(=O)O)C(=O)O + hydrogen chloride (Cl) → COC(Cl)C(C(=O)O)C(=O)O + hydrogen ([H][H]); broken C-H in COCC(C(=O)O)C(=O)O 405.2, Cl-H in hydrogen chloride (Cl) 431.1; formed C-Cl in COC(Cl)C(C(=O)O)C(=O)O 347.5, H-H in hydrogen ([H][H]) 435.4; ΔH 836.3 - 782.9 = 53.4 kJ/mol

CP(C)C(C(=O)O)C(=O)O + water (O) → O=C(O)C(O)C(=O)O + CPC; broken C-P in CP(C)C(C(=O)O)C(=O)O 284.2, O-H in water (O) 496.4; formed C-O in O=C(O)C(O)C(=O)O 373.9, P-H in CPC 335.3; ΔH 780.6 - 709.2 = 71.4 kJ/mol